**Conformers of C=C[C@H](N/C=C\c1ccc(C#N)cc1)[S@](C)=O, calculated (gas phase, atoms numbered as in the SMILES, hydrogens last, from a machine-learned potential, ±0.4 kJ/mol)**

conformer: shape, energy above the lowest (kJ/mol)
1: C1-C2-C3-N4 -134°; C2-C3-N4-C5 60°; C3-N4-C5-C6 156°; C5-C6-C7-C8 -153°; C2-C3-S15-C16 -83°; hydrogen bond N4-H···O17 2.22 Å, 0.00
2: C1-C2-C3-N4 -10°; C2-C3-N4-C5 174°; C3-N4-C5-C6 153°; C5-C6-C7-C8 -145°; C2-C3-S15-C16 66°, 1.20
3: C1-C2-C3-N4 -125°; C2-C3-N4-C5 66°; C3-N4-C5-C6 -158°; C5-C6-C7-C8 154°; C2-C3-S15-C16 -168°; hydrogen bond N4-H···O17 2.22 Å, 2.51
4: C1-C2-C3-N4 25°; C2-C3-N4-C5 65°; C3-N4-C5-C6 155°; C5-C6-C7-C8 28°; C2-C3-S15-C16 -74°; hydrogen bond N4-H···O17 2.28 Å, 5.30